Conformers of ClCO[C@H]1C[C@H]2CCC[C@@H]2CN1 (computed, isolated molecules, atoms numbered as in the SMILES, hydrogens last, from a machine-learned potential, ±0.1 kcal/mol):

| conformer | shape | relative energy (kcal/mol) |
| --- | --- | --- |
| 1 | Cl1-C2-O3-C4 -75°; C2-O3-C4-C5 167°; O3 on C4 equatorial; C7 on C6 equatorial; C9 on C10 equatorial | 0.00 |
| 2 | Cl1-C2-O3-C4 95°; C2-O3-C4-C5 -57°; O3 on C4 equatorial; C7 on C6 equatorial; C9 on C10 equatorial | 2.00 |
| 3 | Cl1-C2-O3-C4 75°; C2-O3-C4-C5 89°; O3 on C4 equatorial; C7 on C6 equatorial; C9 on C10 equatorial | 2.29 |
| 4 | Cl1-C2-O3-C4 100°; C2-O3-C4-C5 -180°; O3 on C4 equatorial; C7 on C6 equatorial; C9 on C10 equatorial | 2.47 |
| 5 | Cl1-C2-O3-C4 -98°; C2-O3-C4-C5 -79°; O3 on C4 equatorial; C7 on C6 equatorial; C9 on C10 equatorial | 2.82 |